Distorted molecules, calculated positions (Å) and forces (eV/Å, ±0.009). Atoms in the order of the SMILES, hydrogens last

CC(C)(C)/N=C\C=C/C(F)F

Energy above the relaxed shape: 1.441 eV

| atom | x (Å) | y (Å) | z (Å) | Fx (eV/Å) | Fy (eV/Å) | Fz (eV/Å) |
| --- | --- | --- | --- | --- | --- | --- |
| C1 | -0.808 | 1.871 | 0.485 | -0.041 | 0.012 | 0.017 |
| C2 | -1.405 | 0.465 | 0.539 | -0.034 | -0.003 | 0.004 |
| C3 | -1.986 | 0.031 | -0.807 | -0.005 | -0.001 | 0.008 |
| C4 | -2.535 | 0.464 | 1.568 | 0.012 | 0.007 | -0.012 |
| N5 | -0.427 | -0.515 | 1.043 | 0.038 | 0.004 | -0.042 |
| C6 | 0.676 | -0.798 | 0.467 | -0.013 | 0.031 | 0.026 |
| C7 | 1.262 | -0.284 | -0.779 | -0.040 | -0.043 | 0.247 |
| C8 | 2.466 | -0.631 | -1.254 | 1.214 | 0.258 | 0.025 |
| C9 | 3.430 | -1.574 | -0.623 | 1.754 | 0.590 | -0.543 |
| F10 | 4.964 | -0.737 | -0.350 | -4.167 | -2.240 | -0.731 |
| F11 | 3.690 | -2.593 | -1.488 | 0.447 | 1.154 | 0.812 |
| H12 | -0.386 | 2.130 | 1.456 | 0.007 | 0.008 | -0.001 |
| H13 | -1.593 | 2.592 | 0.252 | 0.026 | -0.025 | 0.006 |
| H14 | -0.026 | 1.972 | -0.262 | 0.019 | 0.013 | -0.020 |
| H15 | -2.826 | 0.675 | -1.065 | 0.012 | 0.000 | 0.003 |
| H16 | -1.265 | 0.080 | -1.620 | 0.001 | 0.002 | -0.010 |
| H17 | -2.352 | -0.992 | -0.738 | -0.006 | -0.010 | -0.004 |
| H18 | -3.313 | 1.173 | 1.287 | -0.005 | 0.004 | -0.004 |
| H19 | -2.973 | -0.530 | 1.642 | -0.002 | -0.011 | 0.002 |
| H20 | -2.147 | 0.736 | 2.548 | 0.002 | 0.003 | 0.014 |
| H21 | 1.272 | -1.543 | 0.988 | 0.006 | -0.010 | 0.013 |
| H22 | 0.691 | 0.421 | -1.362 | 0.003 | -0.065 | -0.052 |
| H23 | 2.825 | -0.209 | -2.184 | -0.057 | -0.031 | 0.007 |
| H24 | 3.117 | -2.010 | 0.321 | 0.828 | 0.354 | 0.234 |

CC(=O)ON[C@H](C(=O)O)c1ccc(C)cc1

Energy above the relaxed shape: 0.370 eV

| atom | x (Å) | y (Å) | z (Å) | Fx (eV/Å) | Fy (eV/Å) | Fz (eV/Å) |
| --- | --- | --- | --- | --- | --- | --- |
| C1 | 2.329 | 2.399 | 3.566 | -0.560 | 1.385 | -0.101 |
| C2 | 1.306 | 1.700 | 2.761 | -0.994 | -1.698 | 0.126 |
| O3 | 0.748 | 0.643 | 3.045 | 0.803 | 1.594 | -0.546 |
| O4 | 1.053 | 2.394 | 1.623 | -0.299 | -0.460 | -0.448 |
| N5 | 0.150 | 1.677 | 0.712 | 0.909 | 1.488 | -0.100 |
| C6 | 0.946 | 0.787 | -0.108 | -0.975 | -2.008 | 0.610 |
| C7 | 1.593 | 1.513 | -1.213 | 0.335 | 1.439 | -1.195 |
| O8 | 2.533 | 1.122 | -1.846 | -0.084 | -0.220 | 0.243 |
| O9 | 1.008 | 2.698 | -1.510 | 0.852 | -0.338 | -0.749 |
| C10 | -0.045 | -0.294 | -0.636 | 1.090 | 0.517 | 0.735 |
| C11 | -0.340 | -1.377 | 0.175 | -0.818 | -0.297 | -0.422 |
| C12 | -1.265 | -2.351 | -0.251 | 0.965 | -0.161 | 0.922 |
| C13 | -1.828 | -2.270 | -1.513 | -0.354 | -0.584 | 0.272 |
| C14 | -2.766 | -3.341 | -2.015 | -1.050 | 1.678 | 0.210 |
| C15 | -1.491 | -1.183 | -2.291 | -1.326 | 0.013 | -2.465 |
| C16 | -0.623 | -0.214 | -1.879 | 0.540 | 1.701 | -0.869 |
| H17 | 2.210 | 3.491 | 3.414 | 0.251 | -0.667 | 0.078 |
| H18 | 3.307 | 2.104 | 3.243 | 0.515 | -0.166 | -0.127 |
| H19 | 2.176 | 2.172 | 4.599 | 0.075 | -0.238 | 0.555 |
| H20 | -0.407 | 1.150 | 1.331 | -0.854 | -0.945 | 0.813 |
| H21 | 1.709 | 0.255 | 0.466 | 0.022 | 0.125 | 0.006 |
| H22 | 0.302 | 2.853 | -0.891 | -0.619 | 0.048 | 0.671 |
| H23 | 0.118 | -1.435 | 1.134 | 0.232 | -0.187 | 0.639 |
| H24 | -1.446 | -3.213 | 0.412 | -0.081 | 0.530 | -0.462 |
| H25 | -3.643 | -2.860 | -2.529 | 0.897 | -0.584 | 0.296 |
| H26 | -2.261 | -4.004 | -2.671 | 0.316 | -0.614 | -0.691 |
| H27 | -3.154 | -3.885 | -1.173 | -0.151 | -0.386 | 0.251 |
| H28 | -1.968 | -1.085 | -3.314 | 0.655 | -0.153 | 1.306 |
| H29 | -0.378 | 0.651 | -2.535 | -0.296 | -0.815 | 0.443 |

FC(F)C[C@H](F)c1ccncc1

Energy above the relaxed shape: 0.355 eV

| atom | x (Å) | y (Å) | z (Å) | Fx (eV/Å) | Fy (eV/Å) | Fz (eV/Å) |
| --- | --- | --- | --- | --- | --- | --- |
| F1 | 1.328 | -1.741 | 2.808 | -0.314 | 0.148 | 1.113 |
| C2 | 1.756 | -2.010 | 1.572 | -0.117 | -0.447 | -0.569 |
| F3 | 3.105 | -2.063 | 1.619 | 0.350 | 0.053 | -0.092 |
| C4 | 1.305 | -0.922 | 0.660 | -0.863 | -0.227 | -0.894 |
| C5 | -0.229 | -0.812 | 0.582 | 0.404 | -0.280 | 0.086 |
| F6 | -0.715 | -2.023 | 0.074 | 0.120 | 0.341 | -0.020 |
| C7 | -0.651 | 0.348 | -0.303 | 0.385 | -2.136 | 1.847 |
| C8 | -0.619 | 1.596 | 0.190 | 0.951 | 2.766 | 2.237 |
| C9 | -0.996 | 2.651 | -0.641 | 0.300 | 0.969 | 1.523 |
| N10 | -1.424 | 2.536 | -1.869 | -0.554 | -1.110 | -1.560 |
| C11 | -1.507 | 1.270 | -2.341 | 1.133 | 0.012 | 2.994 |
| C12 | -1.125 | 0.158 | -1.544 | -1.017 | 0.413 | -3.282 |
| H13 | 1.388 | -2.992 | 1.293 | -0.006 | -0.125 | -0.046 |
| H14 | 1.700 | 0.004 | 1.022 | 0.319 | 0.603 | 0.130 |
| H15 | 1.667 | -1.115 | -0.357 | 0.071 | 0.102 | 0.229 |
| H16 | -0.659 | -0.721 | 1.588 | 0.100 | 0.137 | -0.287 |
| H17 | -0.234 | 1.847 | 1.244 | -0.726 | -0.531 | -1.726 |
| H18 | -0.976 | 3.672 | -0.257 | 0.117 | -0.264 | 0.005 |
| H19 | -1.866 | 1.139 | -3.301 | -0.629 | -0.205 | -1.761 |
| H20 | -1.199 | -0.820 | -1.986 | -0.027 | -0.218 | 0.072 |